Tautomers, computed (isolated molecules, 298.15 K, from a machine-learned potential, ±0.4 kcal/mol):

tautomer A: tautomer B; ΔH (A to B) (kcal/mol); ΔG (A to B) (kcal/mol)
N#CCOC(O)C(=N)F: N#CCOC(=O)C(N)F; -14.8; -15.1
N#CCOC(O)=C(N)F: N#CCOC(=O)C(N)F; -28.7; -28.4